## Conformers, calculated (gas phase, atoms numbered as in the SMILES, hydrogens last, ±0.4 kJ/mol)

### CO/C(Cc1ccc(C)cc1)=N/CC1CCC1

conformer: shape, relative energy (kJ/mol)
- 1: C1-O2-C3-C4 177°; O2-C3-C4-C5 -101°; C3-C4-C5-C6 -127°; C3-N12-C13-C14 -125°; N12-C13-C14-C15 174°, 0.0
- 2: C1-O2-C3-C4 177°; O2-C3-C4-C5 -100°; C3-C4-C5-C6 58°; C3-N12-C13-C14 -118°; N12-C13-C14-C15 53°, 0.9
- 3: C1-O2-C3-C4 179°; O2-C3-C4-C5 -106°; C3-C4-C5-C6 -129°; C3-N12-C13-C14 171°; N12-C13-C14-C15 53°, 5.2
- 4: C1-O2-C3-C4 177°; O2-C3-C4-C5 -94°; C3-C4-C5-C6 -121°; C3-N12-C13-C14 -176°; N12-C13-C14-C15 173°, 6.0
- 5: C1-O2-C3-C4 -176°; O2-C3-C4-C5 83°; C3-C4-C5-C6 -78°; C3-N12-C13-C14 -115°; N12-C13-C14-C15 71°, 6.4

### CO/C(Cc1ccc(C)cc1)=N\CC1CCC1

- 1: C1-O2-C3-C4 6°; O2-C3-C4-C5 76°; C3-C4-C5-C6 -138°; C3-N12-C13-C14 -170°; N12-C13-C14-C15 53°, 0.0
- 2: C1-O2-C3-C4 -6°; O2-C3-C4-C5 -74°; C3-C4-C5-C6 -42°; C3-N12-C13-C14 170°; N12-C13-C14-C15 -172°, 1.2
- 3: C1-O2-C3-C4 -8°; O2-C3-C4-C5 77°; C3-C4-C5-C6 -137°; C3-N12-C13-C14 -144°; N12-C13-C14-C15 175°, 2.0

### CO/C(Cc1ccc(C)cc1)=N/CCF

- 1: C1-O2-C3-C4 -179°; O2-C3-C4-C5 102°; C3-C4-C5-C6 -45°; C3-N12-C13-C14 -101°; N12-C13-C14-F15 69°, 0.0
- 2: C1-O2-C3-C4 177°; O2-C3-C4-C5 -105°; C3-C4-C5-C6 58°; C3-N12-C13-C14 -107°; N12-C13-C14-F15 -175°, 0.9
- 3: C1-O2-C3-C4 177°; O2-C3-C4-C5 -99°; C3-C4-C5-C6 -122°; C3-N12-C13-C14 175°; N12-C13-C14-F15 -180°, 2.8
- 4: C1-O2-C3-C4 -178°; O2-C3-C4-C5 75°; C3-C4-C5-C6 -94°; C3-N12-C13-C14 -101°; N12-C13-C14-F15 70°, 3.1
- 5: C1-O2-C3-C4 178°; O2-C3-C4-C5 -107°; C3-C4-C5-C6 -128°; C3-N12-C13-C14 -105°; N12-C13-C14-F15 -66°, 5.2

### CO/C(Cc1ccc(C)cc1)=N\CCF

- 1: C1-O2-C3-C4 -8°; O2-C3-C4-C5 -72°; C3-C4-C5-C6 -34°; C3-N12-C13-C14 126°; N12-C13-C14-F15 -67°, 0.0
- 2: C1-O2-C3-C4 -3°; O2-C3-C4-C5 -76°; C3-C4-C5-C6 -45°; C3-N12-C13-C14 165°; N12-C13-C14-F15 -70°, 0.9
- 3: C1-O2-C3-C4 -12°; O2-C3-C4-C5 -70°; C3-C4-C5-C6 -42°; C3-N12-C13-C14 -169°; N12-C13-C14-F15 71°, 2.1
- 4: C1-O2-C3-C4 11°; O2-C3-C4-C5 72°; C3-C4-C5-C6 46°; C3-N12-C13-C14 172°; N12-C13-C14-F15 -70°, 2.2
- 5: C1-O2-C3-C4 -14°; O2-C3-C4-C5 -71°; C3-C4-C5-C6 139°; C3-N12-C13-C14 86°; N12-C13-C14-F15 176°, 2.9

### CO/C(Cc1ccc(C)cc1)=N/CN

- 1: C1-O2-C3-C4 177°; O2-C3-C4-C5 -102°; C3-C4-C5-C6 60°; C3-N12-C13-N14 -102°; N12-C13-N14-H29 63°, 0.0
- 2: C1-O2-C3-C4 177°; O2-C3-C4-C5 -100°; C3-C4-C5-C6 -117°; C3-N12-C13-N14 157°; N12-C13-N14-H29 56°, 2.8
- 3: C1-O2-C3-C4 -177°; O2-C3-C4-C5 96°; C3-C4-C5-C6 -66°; C3-N12-C13-N14 -164°; N12-C13-N14-H29 58°, 2.8
- 4: C1-O2-C3-C4 177°; O2-C3-C4-C5 -101°; C3-C4-C5-C6 56°; C3-N12-C13-N14 171°; N12-C13-N14-H29 58°, 2.8

### CO/C(Cc1ccc(C)cc1)=N\CN

- 1: C1-O2-C3-C4 -10°; O2-C3-C4-C5 -71°; C3-C4-C5-C6 -41°; C3-N12-C13-N14 -179°; N12-C13-N14-H29 -57°, 0.0
- 2: C1-O2-C3-C4 -12°; O2-C3-C4-C5 -70°; C3-C4-C5-C6 -35°; C3-N12-C13-N14 -176°; N12-C13-N14-H29 -57°, 0.1
- 3: C1-O2-C3-C4 -13°; O2-C3-C4-C5 -69°; C3-C4-C5-C6 -38°; C3-N12-C13-N14 -173°; N12-C13-N14-H29 -57°, 0.2
- 4: C1-O2-C3-C4 -18°; O2-C3-C4-C5 -69°; C3-C4-C5-C6 -45°; C3-N12-C13-N14 75°; N12-C13-N14-H29 -60°, 1.9